Bond strengths of NC(=O)c1cccc(CCC=O)c1 (computed, isolated molecules, 298.15 K, from a machine-learned potential, ±0.02 eV)

bond: radicals formed; bond dissociation enthalpy (eV)
- C-C: [CH2]c1cccc(C(N)=O)c1 + [CH2]C=O; 3.123
- C-C: [CH2]Cc1cccc(C(N)=O)c1 + [CH]=O; 3.692
- C-H: NC(=O)c1cccc([CH]CC=O)c1 + [H]; 3.882
- C-H: NC(=O)c1cccc(CC[C]=O)c1 + [H]; 3.890
- C-H: NC(=O)c1cccc(C[CH]C=O)c1 + [H]; 3.957
- C-N: [NH2] + O=[C]c1cccc(CCC=O)c1; 4.277
- C-C: N[C]=O + O=CCCc1c[c]ccc1; 4.401
- C-C: NC(=O)c1c[c]ccc1 + [CH2]CC=O; 4.506
- C-H: NC(=O)c1[c]c(CCC=O)ccc1 + [H]; 4.815
- N-H: [NH]C(=O)c1cccc(CCC=O)c1 + [H]; 4.824
- C-H: NC(=O)c1[c]ccc(CCC=O)c1 + [H]; 4.837
- C-H: NC(=O)c1cc[c]c(CCC=O)c1 + [H]; 4.876
- C-H: NC(=O)c1c[c]cc(CCC=O)c1 + [H]; 4.887